Proton affinities (computed, gas phase, 298.15 K, ±0.4 kcal/mol)

O=CC1C=CC1

ion formed	atom	proton affinity (kcal/mol)
[OH+]=CC1C=CC1	O	192.8

OB(O)C1C=CC1

ion formed	atom	proton affinity (kcal/mol)
OB([OH2+])C1C=CC1	O	185.7